Conformers (calculated, gas phase, atoms numbered as in the SMILES, hydrogens last, ±0.1 kcal/mol)

NC(=O)CNC(=O)CF

conformer: shape, relative energy (kcal/mol)
1: H10-N1-C2-O3 -179°; N1-C2-C4-N5 -66°; C2-C4-N5-C6 83°; C4-N5-C6-O7 -1°; N5-C6-C8-F9 1°; hydrogen bond N1-H···O7 2.05 Å, 0.00
2: H10-N1-C2-O3 -1°; N1-C2-C4-N5 -179°; C2-C4-N5-C6 177°; C4-N5-C6-O7 1°; N5-C6-C8-F9 1°, 1.02

NC(=O)CNC(=O)COc1ccccc1

1: H16-N1-C2-O3 -3°; N1-C2-C4-N5 -65°; C2-C4-N5-C6 84°; C4-N5-C6-O7 -4°; N5-C6-C8-O9 -18°; hydrogen bond N1-H···O7 2.03 Å, 0.00
2: H16-N1-C2-O3 4°; N1-C2-C4-N5 66°; C2-C4-N5-C6 -83°; C4-N5-C6-O7 2°; N5-C6-C8-O9 0°; hydrogen bond N1-H···O7 2.04 Å, 0.06
3: H16-N1-C2-O3 -173°; N1-C2-C4-N5 10°; C2-C4-N5-C6 -111°; C4-N5-C6-O7 -1°; N5-C6-C8-O9 -25°, 0.38
4: H16-N1-C2-O3 4°; N1-C2-C4-N5 178°; C2-C4-N5-C6 -171°; C4-N5-C6-O7 -4°; N5-C6-C8-O9 -23°, 1.27
5: H16-N1-C2-O3 -178°; N1-C2-C4-N5 -178°; C2-C4-N5-C6 174°; C4-N5-C6-O7 1°; N5-C6-C8-O9 -1°, 1.30

NC(=O)CNC(=O)Cc1ccco1

1: H14-N1-C2-O3 -177°; N1-C2-C4-N5 -67°; C2-C4-N5-C6 82°; C4-N5-C6-O7 -2°; N5-C6-C8-C9 -33°; hydrogen bond N1-H···O7 2.02 Å, 0.00
2: H14-N1-C2-O3 -4°; N1-C2-C4-N5 -68°; C2-C4-N5-C6 83°; C4-N5-C6-O7 -1°; N5-C6-C8-C9 -21°; hydrogen bond N1-H···O7 2.03 Å, 0.02
3: H14-N1-C2-O3 4°; N1-C2-C4-N5 66°; C2-C4-N5-C6 -83°; C4-N5-C6-O7 2°; N5-C6-C8-C9 -36°; hydrogen bond N1-H···O7 2.03 Å, 0.08
4: H14-N1-C2-O3 -178°; N1-C2-C4-N5 -66°; C2-C4-N5-C6 83°; C4-N5-C6-O7 -1°; N5-C6-C8-C9 36°; hydrogen bond N1-H···O7 2.03 Å, 0.09
5: H14-N1-C2-O3 180°; N1-C2-C4-N5 -64°; C2-C4-N5-C6 83°; C4-N5-C6-O7 -3°; N5-C6-C8-C9 36°; hydrogen bond N1-H···O7 2.03 Å, 0.11

NCC(=O)NCO

1: H8-N1-C2-C3 -85°; N1-C2-C3-O4 171°; C2-C3-N5-C6 -174°; C3-N5-C6-O7 62°; N5-C6-O7-H15 -66°; hydrogen bond O7-H···O4 2.28 Å, 0.00
2: H8-N1-C2-C3 51°; N1-C2-C3-O4 -13°; C2-C3-N5-C6 172°; C3-N5-C6-O7 -64°; N5-C6-O7-H15 69°, 1.98
3: H8-N1-C2-C3 -176°; N1-C2-C3-O4 -107°; C2-C3-N5-C6 -12°; C3-N5-C6-O7 -76°; N5-C6-O7-H15 66°; hydrogen bond O7-H···N1 2.00 Å, 2.88
4: H8-N1-C2-C3 61°; N1-C2-C3-O4 177°; C2-C3-N5-C6 175°; C3-N5-C6-O7 -64°; N5-C6-O7-H15 68°, 2.97

NCC(=O)NCc1ccc([N+](=O)[O-])cc1

1: H16-N1-C2-C3 88°; N1-C2-C3-O4 -169°; C2-C3-N5-C6 176°; C3-N5-C6-C7 -88°; N5-C6-C7-C8 72°, 0.00
2: H16-N1-C2-C3 88°; N1-C2-C3-O4 -166°; C2-C3-N5-C6 179°; C3-N5-C6-C7 92°; N5-C6-C7-C8 -68°; hydrogen bond N5-H···N1 2.16 Å, 0.03
3: H16-N1-C2-C3 149°; N1-C2-C3-O4 167°; C2-C3-N5-C6 -178°; C3-N5-C6-C7 -94°; N5-C6-C7-C8 -118°; hydrogen bond N5-H···N1 2.16 Å, 0.06

NCCC(=O)NCBr

1: H9-N1-C2-C3 66°; N1-C2-C3-C4 68°; C2-C3-C4-O5 151°; C3-C4-N6-C7 -172°; C4-N6-C7-Br8 88°; hydrogen bond N6-H···N1 2.01 Å, 0.00
2: H9-N1-C2-C3 168°; N1-C2-C3-C4 63°; C2-C3-C4-O5 14°; C3-C4-N6-C7 -170°; C4-N6-C7-Br8 88°, 1.59
3: H9-N1-C2-C3 -169°; N1-C2-C3-C4 -67°; C2-C3-C4-O5 -1°; C3-C4-N6-C7 -13°; C4-N6-C7-Br8 -80°, 3.32
4: H9-N1-C2-C3 -57°; N1-C2-C3-C4 -65°; C2-C3-C4-O5 -4°; C3-C4-N6-C7 -12°; C4-N6-C7-Br8 -78°, 3.74
5: H9-N1-C2-C3 -61°; N1-C2-C3-C4 65°; C2-C3-C4-O5 4°; C3-C4-N6-C7 -16°; C4-N6-C7-Br8 -77°, 3.85